Bond strengths of C=Cc1ccc(O)nc1 (computed, isolated molecules, 298.15 K, ±0.02 eV)

{"bond": "C-C", "radicals_formed": "vinyl radical ([CH]=C) + Oc1cc[c]cn1", "bond_dissociation_enthalpy_ev": 5.114}
{"bond": "C-O", "radicals_formed": "C=Cc1cc[c]nc1 + hydroxyl radical ([OH])", "bond_dissociation_enthalpy_ev": 5.001}
{"bond": "C-H", "radicals_formed": "[CH]=Cc1ccc(O)nc1 + hydrogen atom ([H])", "bond_dissociation_enthalpy_ev": 4.813}
{"bond": "C-H", "radicals_formed": "C=[C]c1ccc(O)nc1 + hydrogen atom ([H])", "bond_dissociation_enthalpy_ev": 4.521}
{"bond": "C-H", "radicals_formed": "C=Cc1[c]cc(O)nc1 + hydrogen atom ([H])", "bond_dissociation_enthalpy_ev": 4.863}
{"bond": "C-H", "radicals_formed": "C=Cc1c[c]c(O)nc1 + hydrogen atom ([H])", "bond_dissociation_enthalpy_ev": 4.972}
{"bond": "O-H", "radicals_formed": "C=Cc1ccc([O])nc1 + hydrogen atom ([H])", "bond_dissociation_enthalpy_ev": 4.029}
{"bond": "C-H", "radicals_formed": "C=Cc1[c]nc(O)cc1 + hydrogen atom ([H])", "bond_dissociation_enthalpy_ev": 4.709}